## Bond strengths (calculated, isolated molecules, 298.15 K, ±2 kJ/mol)

### CC(=O)CC(N)C(=O)NCC(=O)O

{"bond": "C-C", "radicals_formed": "[CH2]C(C)=O + N[CH]C(=O)NCC(=O)O", "bond_dissociation_enthalpy_kj_per_mol": 310}
{"bond": "C-H", "radicals_formed": "CC(=O)C[C](N)C(=O)NCC(=O)O + [H]", "bond_dissociation_enthalpy_kj_per_mol": 349}
{"bond": "C-N", "radicals_formed": "CC(=O)C[CH]C(=O)NCC(=O)O + [NH2]", "bond_dissociation_enthalpy_kj_per_mol": 352}
{"bond": "C-C", "radicals_formed": "CC(=O)C[CH]N + O=[C]NCC(=O)O", "bond_dissociation_enthalpy_kj_per_mol": 352}
{"bond": "C-C", "radicals_formed": "[CH2]NC(=O)C(N)CC(C)=O + O=[C]O", "bond_dissociation_enthalpy_kj_per_mol": 356}
{"bond": "C-C", "radicals_formed": "[CH3] + NC(C[C]=O)C(=O)NCC(=O)O", "bond_dissociation_enthalpy_kj_per_mol": 360}
{"bond": "C-C", "radicals_formed": "C[C]=O + [CH2]C(N)C(=O)NCC(=O)O", "bond_dissociation_enthalpy_kj_per_mol": 361}
{"bond": "C-H", "radicals_formed": "CC(=O)CC(N)C(=O)N[CH]C(=O)O + [H]", "bond_dissociation_enthalpy_kj_per_mol": 363}
{"bond": "C-H", "radicals_formed": "CC(=O)[CH]C(N)C(=O)NCC(=O)O + [H]", "bond_dissociation_enthalpy_kj_per_mol": 394}
{"bond": "C-N", "radicals_formed": "CC(=O)CC(N)C([NH])=O + [CH2]C(=O)O", "bond_dissociation_enthalpy_kj_per_mol": 396}
{"bond": "C-H", "radicals_formed": "[CH2]C(=O)CC(N)C(=O)NCC(=O)O + [H]", "bond_dissociation_enthalpy_kj_per_mol": 405}
{"bond": "C-N", "radicals_formed": "CC(=O)CC(N)[C]=O + [NH]CC(=O)O", "bond_dissociation_enthalpy_kj_per_mol": 416}
{"bond": "N-H", "radicals_formed": "CC(=O)CC([NH])C(=O)NCC(=O)O + [H]", "bond_dissociation_enthalpy_kj_per_mol": 419}
{"bond": "C-O", "radicals_formed": "CC(=O)CC(N)C(=O)NC[C]=O + [OH]", "bond_dissociation_enthalpy_kj_per_mol": 457}
{"bond": "O-H", "radicals_formed": "CC(=O)CC(N)C(=O)NCC([O])=O + [H]", "bond_dissociation_enthalpy_kj_per_mol": 466}
{"bond": "N-H", "radicals_formed": "CC(=O)CC(N)C(=O)[N]CC(=O)O + [H]", "bond_dissociation_enthalpy_kj_per_mol": 467}

### CC(=O)CC(N)C(=O)NCCF

{"bond": "C-C", "radicals_formed": "[CH2]C(C)=O + N[CH]C(=O)NCCF", "bond_dissociation_enthalpy_kj_per_mol": 294}
{"bond": "C-C", "radicals_formed": "CC(=O)C[CH]N + O=[C]NCCF", "bond_dissociation_enthalpy_kj_per_mol": 352}
{"bond": "C-H", "radicals_formed": "CC(=O)C[C](N)C(=O)NCCF + [H]", "bond_dissociation_enthalpy_kj_per_mol": 353}
{"bond": "C-N", "radicals_formed": "CC(=O)C[CH]C(=O)NCCF + [NH2]", "bond_dissociation_enthalpy_kj_per_mol": 353}
{"bond": "C-C", "radicals_formed": "[CH2]NC(=O)C(N)CC(C)=O + [CH2]F", "bond_dissociation_enthalpy_kj_per_mol": 358}
{"bond": "C-C", "radicals_formed": "[CH3] + NC(C[C]=O)C(=O)NCCF", "bond_dissociation_enthalpy_kj_per_mol": 360}
{"bond": "C-C", "radicals_formed": "C[C]=O + [CH2]C(N)C(=O)NCCF", "bond_dissociation_enthalpy_kj_per_mol": 362}
{"bond": "C-H", "radicals_formed": "CC(=O)CC(N)C(=O)N[CH]CF + [H]", "bond_dissociation_enthalpy_kj_per_mol": 388}
{"bond": "C-H", "radicals_formed": "CC(=O)[CH]C(N)C(=O)NCCF + [H]", "bond_dissociation_enthalpy_kj_per_mol": 393}
{"bond": "C-H", "radicals_formed": "[CH2]C(=O)CC(N)C(=O)NCCF + [H]", "bond_dissociation_enthalpy_kj_per_mol": 405}
{"bond": "C-N", "radicals_formed": "CC(=O)CC(N)C([NH])=O + [CH2]CF", "bond_dissociation_enthalpy_kj_per_mol": 420}
{"bond": "C-N", "radicals_formed": "CC(=O)CC(N)[C]=O + [NH]CCF", "bond_dissociation_enthalpy_kj_per_mol": 421}
{"bond": "N-H", "radicals_formed": "CC(=O)CC([NH])C(=O)NCCF + [H]", "bond_dissociation_enthalpy_kj_per_mol": 422}
{"bond": "C-H", "radicals_formed": "CC(=O)CC(N)C(=O)NC[CH]F + [H]", "bond_dissociation_enthalpy_kj_per_mol": 424}
{"bond": "N-H", "radicals_formed": "CC(=O)CC(N)C(=O)[N]CCF + [H]", "bond_dissociation_enthalpy_kj_per_mol": 461}
{"bond": "C-F", "radicals_formed": "[CH2]CNC(=O)C(N)CC(C)=O + [F]", "bond_dissociation_enthalpy_kj_per_mol": 476}

### CC(=O)CC(N)C(=O)NCCN

{"bond": "C-C", "radicals_formed": "[CH2]C(C)=O + N[CH]C(=O)NCCN", "bond_dissociation_enthalpy_kj_per_mol": 291}
{"bond": "C-C", "radicals_formed": "[CH2]NC(=O)C(N)CC(C)=O + [CH2]N", "bond_dissociation_enthalpy_kj_per_mol": 317}
{"bond": "C-C", "radicals_formed": "CC(=O)C[CH]N + NCCN[C]=O", "bond_dissociation_enthalpy_kj_per_mol": 343}
{"bond": "C-H", "radicals_formed": "CC(=O)C[C](N)C(=O)NCCN + [H]", "bond_dissociation_enthalpy_kj_per_mol": 346}
{"bond": "C-N", "radicals_formed": "CC(=O)C[CH]C(=O)NCCN + [NH2]", "bond_dissociation_enthalpy_kj_per_mol": 347}
{"bond": "C-C", "radicals_formed": "[CH3] + NCCNC(=O)C(N)C[C]=O", "bond_dissociation_enthalpy_kj_per_mol": 358}
{"bond": "C-C", "radicals_formed": "C[C]=O + [CH2]C(N)C(=O)NCCN", "bond_dissociation_enthalpy_kj_per_mol": 359}
{"bond": "C-N", "radicals_formed": "[CH2]CNC(=O)C(N)CC(C)=O + [NH2]", "bond_dissociation_enthalpy_kj_per_mol": 360}
{"bond": "C-H", "radicals_formed": "CC(=O)CC(N)C(=O)N[CH]CN + [H]", "bond_dissociation_enthalpy_kj_per_mol": 384}
{"bond": "C-H", "radicals_formed": "CC(=O)CC(N)C(=O)NC[CH]N + [H]", "bond_dissociation_enthalpy_kj_per_mol": 386}
{"bond": "C-H", "radicals_formed": "CC(=O)[CH]C(N)C(=O)NCCN + [H]", "bond_dissociation_enthalpy_kj_per_mol": 387}
{"bond": "C-H", "radicals_formed": "[CH2]C(=O)CC(N)C(=O)NCCN + [H]", "bond_dissociation_enthalpy_kj_per_mol": 404}
{"bond": "C-N", "radicals_formed": "CC(=O)CC(N)[C]=O + [NH]CCN", "bond_dissociation_enthalpy_kj_per_mol": 412}
{"bond": "C-N", "radicals_formed": "CC(=O)CC(N)C([NH])=O + [CH2]CN", "bond_dissociation_enthalpy_kj_per_mol": 417}
{"bond": "N-H", "radicals_formed": "CC(=O)CC([NH])C(=O)NCCN + [H]", "bond_dissociation_enthalpy_kj_per_mol": 419}
{"bond": "N-H", "radicals_formed": "CC(=O)CC(N)C(=O)NCC[NH] + [H]", "bond_dissociation_enthalpy_kj_per_mol": 421}
{"bond": "N-H", "radicals_formed": "CC(=O)CC(N)C(=O)[N]CCN + [H]", "bond_dissociation_enthalpy_kj_per_mol": 464}

### CC(=O)CCNC(=O)C(C)N

{"bond": "C-C", "radicals_formed": "CC(=O)CCNC(=O)[CH]N + [CH3]", "bond_dissociation_enthalpy_kj_per_mol": 302}
{"bond": "C-C", "radicals_formed": "[CH2]C(C)=O + [CH2]NC(=O)C(C)N", "bond_dissociation_enthalpy_kj_per_mol": 327}
{"bond": "C-N", "radicals_formed": "C[CH]C(=O)NCCC(C)=O + [NH2]", "bond_dissociation_enthalpy_kj_per_mol": 337}
{"bond": "C-C", "radicals_formed": "CC(=O)CCN[C]=O + C[CH]N", "bond_dissociation_enthalpy_kj_per_mol": 340}
{"bond": "C-C", "radicals_formed": "[CH3] + CC(N)C(=O)NCC[C]=O", "bond_dissociation_enthalpy_kj_per_mol": 351}
{"bond": "C-H", "radicals_formed": "C[C](N)C(=O)NCCC(C)=O + [H]", "bond_dissociation_enthalpy_kj_per_mol": 354}
{"bond": "C-C", "radicals_formed": "C[C]=O + [CH2]CNC(=O)C(C)N", "bond_dissociation_enthalpy_kj_per_mol": 356}
{"bond": "C-H", "radicals_formed": "CC(=O)C[CH]NC(=O)C(C)N + [H]", "bond_dissociation_enthalpy_kj_per_mol": 387}
{"bond": "C-H", "radicals_formed": "CC(=O)[CH]CNC(=O)C(C)N + [H]", "bond_dissociation_enthalpy_kj_per_mol": 392}
{"bond": "C-H", "radicals_formed": "[CH2]C(=O)CCNC(=O)C(C)N + [H]", "bond_dissociation_enthalpy_kj_per_mol": 403}
{"bond": "C-N", "radicals_formed": "CC(=O)CC[NH] + CC(N)[C]=O", "bond_dissociation_enthalpy_kj_per_mol": 412}
{"bond": "C-N", "radicals_formed": "[CH2]CC(C)=O + CC(N)C([NH])=O", "bond_dissociation_enthalpy_kj_per_mol": 413}
{"bond": "N-H", "radicals_formed": "CC(=O)CCNC(=O)C(C)[NH] + [H]", "bond_dissociation_enthalpy_kj_per_mol": 416}
{"bond": "C-H", "radicals_formed": "[CH2]C(N)C(=O)NCCC(C)=O + [H]", "bond_dissociation_enthalpy_kj_per_mol": 423}
{"bond": "N-H", "radicals_formed": "CC(=O)CC[N]C(=O)C(C)N + [H]", "bond_dissociation_enthalpy_kj_per_mol": 459}